Effects of one substituent (computed, gas phase, 298.15 K, from a machine-learned potential, ±0.5 kcal/mol)

Bond dissociation enthalpy

substituent	molecule	product	bond dissociation enthalpy (kcal/mol)
2-furyl	O=C(O)OCc1ccco1	[O]C(=O)O + [CH2]c1ccco1	73.2
2-thienyl	O=C(O)OCc1cccs1	[O]C(=O)O + [CH2]c1cccs1	74.3
4-(trifluoromethyl)phenyl	O=C(O)OCc1ccc(C(F)(F)F)cc1	[O]C(=O)O + [CH2]c1ccc(C(F)(F)F)cc1	76.6
4-chlorophenyl	O=C(O)OCc1ccc(Cl)cc1	[O]C(=O)O + [CH2]c1ccc(Cl)cc1	76.8
4-pyridyl	O=C(O)OCc1ccncc1	[O]C(=O)O + [CH2]c1ccncc1	77.0
4-methylphenyl	Cc1ccc(COC(=O)O)cc1	[CH2]c1ccc(C)cc1 + [O]C(=O)O	77.2
formyl	O=CCOC(=O)O	[CH2]C=O + [O]C(=O)O	80.0
methylthio	CSCOC(=O)O	[CH2]SC + [O]C(=O)O	80.8
acetamido	CC(=O)NCOC(=O)O	[CH2]NC(C)=O + [O]C(=O)O	84.7
carbamoyl	NC(=O)COC(=O)O	[CH2]C(N)=O + [O]C(=O)O	85.5
chloro	O=C(O)OCCl	[O]C(=O)O + [CH2]Cl	86.3
bromo	O=C(O)OCBr	[O]C(=O)O + [CH2]Br	86.7
amino	NCOC(=O)O	[CH2]N + [O]C(=O)O	88.3
cyclobutyl	O=C(O)OCC1CCC1	[O]C(=O)O + [CH2]C1CCC1	89.5
cyanomethyl	N#CCCOC(=O)O	[CH2]CC#N + [O]C(=O)O	89.7
methyl	CCOC(=O)O	[CH2]C + [O]C(=O)O	90.4
hydroxymethyl	O=C(O)OCCO	[O]C(=O)O + [CH2]CO	91.0
benzyl	O=C(O)OCCc1ccccc1	[O]C(=O)O + [CH2]Cc1ccccc1	91.2
aminomethyl	NCCOC(=O)O	[CH2]CN + [O]C(=O)O	91.3
2-hydroxyethyl	O=C(O)OCCCO	[O]C(=O)O + [CH2]CCO	92.3

Deprotonation enthalpy

substituent	molecule	product	deprotonation enthalpy (kcal/mol)
nitro	COc1ccc(-c2cc([N+](=O)[O-])n[nH]2)cc1	COc1ccc(-c2cc([N+](=O)[O-])n[n-]2)cc1	328.6
trifluoromethyl	COc1ccc(-c2cc(C(F)(F)F)n[nH]2)cc1	COc1ccc(-c2cc(C(F)(F)F)n[n-]2)cc1	335.4
ethynyl	C#Cc1cc(-c2ccc(OC)cc2)[nH]n1	C#Cc1cc(-c2ccc(OC)cc2)[n-]n1	340.1
methoxy	COc1ccc(-c2cc(OC)n[nH]2)cc1	COc1ccc(-c2cc(OC)n[n-]2)cc1	347.5
H	COc1ccc(-c2ccn[nH]2)cc1	COc1ccc(-c2ccn[n-]2)cc1	347.8
amino	COc1ccc(-c2cc(N)n[nH]2)cc1	COc1ccc(-c2cc(N)n[n-]2)cc1	349.2

Proton affinity

substituent	molecule	product	proton affinity (kcal/mol)
nitro	O=[N+]([O-])CNCBr	O=[N+]([O-])C[NH2+]CBr	194.0
cyano	N#CCNCBr	N#CC[NH2+]CBr	194.6
fluoro	FCNCBr	FC[NH2+]CBr	198.0
trifluoromethyl	FC(F)(F)CNCBr	FC(F)(F)C[NH2+]CBr	198.0
chloro	ClCNCBr	ClC[NH2+]CBr	200.3
bromo	BrCNCBr	BrC[NH2+]CBr	200.5
methylsulfonyl	CS(=O)(=O)CNCBr	CS(=O)(=O)C[NH2+]CBr	202.2
hydroxy	OCNCBr	OC[NH2+]CBr	203.9
mercapto	SCNCBr	SC[NH2+]CBr	205.6
formyl	O=CCNCBr	O=CC[NH2+]CBr	206.1
H	CNCBr	C[NH2+]CBr	207.9
methylthio	CSCNCBr	CSC[NH2+]CBr	208.0
vinyl	C=CCNCBr	C=CC[NH2+]CBr	210.2
methoxycarbonyl	COC(=O)CNCBr	COC(=O)C[NH2+]CBr	210.3
acetyl	CC(=O)CNCBr	CC(=O)C[NH2+]CBr	210.7
ethyl	CCCNCBr	CCC[NH2+]CBr	212.4
dimethylamino	CN(C)CNCBr	CN(C)C[NH2+]CBr	212.7
cyclopropyl	BrCNCC1CC1	BrC[NH2+]CC1CC1	213.1
isopropyl	CC(C)CNCBr	CC(C)C[NH2+]CBr	213.3
phenyl	BrCNCc1ccccc1	BrC[NH2+]Cc1ccccc1	213.3